Effects of one substituent, calculated (isolated molecules, 298.15 K, machine-learned potential, ±0.5 kcal/mol):

Bond dissociation enthalpy:

substituent,molecule,product,bond dissociation enthalpy (kcal/mol)
tert-butyl,CC(C)(C)c1ccc(Cl)[nH]1,CC(C)(C)c1[c]cc(Cl)[nH]1 + [H],119.0
phenyl,Clc1ccc(-c2ccccc2)[nH]1,Clc1c[c]c(-c2ccccc2)[nH]1 + [H],119.3
aminomethyl,NCc1ccc(Cl)[nH]1,NCc1[c]cc(Cl)[nH]1 + [H],119.3
isopropyl,CC(C)c1ccc(Cl)[nH]1,CC(C)c1[c]cc(Cl)[nH]1 + [H],119.3
acetyl,CC(=O)c1ccc(Cl)[nH]1,CC(=O)c1[c]cc(Cl)[nH]1 + [H],119.3
ethyl,CCc1ccc(Cl)[nH]1,CCc1[c]cc(Cl)[nH]1 + [H],119.3
benzyl,Clc1ccc(Cc2ccccc2)[nH]1,Clc1c[c]c(Cc2ccccc2)[nH]1 + [H],119.4
methyl,Cc1ccc(Cl)[nH]1,Cc1[c]cc(Cl)[nH]1 + [H],119.4
cyclopropyl,Clc1ccc(C2CC2)[nH]1,Clc1c[c]c(C2CC2)[nH]1 + [H],119.4
hydroxymethyl,OCc1ccc(Cl)[nH]1,OCc1[c]cc(Cl)[nH]1 + [H],119.4
H,Clc1ccc[nH]1,Clc1c[c]c[nH]1 + [H],119.5
amino,Nc1ccc(Cl)[nH]1,Nc1[c]cc(Cl)[nH]1 + [H],119.5
dimethylamino,CN(C)c1ccc(Cl)[nH]1,CN(C)c1[c]cc(Cl)[nH]1 + [H],119.5
vinyl,C=Cc1ccc(Cl)[nH]1,C=Cc1[c]cc(Cl)[nH]1 + [H],119.6
methylthio,CSc1ccc(Cl)[nH]1,CSc1[c]cc(Cl)[nH]1 + [H],119.7
formyl,O=Cc1ccc(Cl)[nH]1,O=Cc1[c]cc(Cl)[nH]1 + [H],119.8
mercapto,Sc1ccc(Cl)[nH]1,Sc1[c]cc(Cl)[nH]1 + [H],120.0
acetamido,CC(=O)Nc1ccc(Cl)[nH]1,CC(=O)Nc1[c]cc(Cl)[nH]1 + [H],120.1
ethynyl,C#Cc1ccc(Cl)[nH]1,C#Cc1[c]cc(Cl)[nH]1 + [H],120.2
methoxycarbonyl,COC(=O)c1ccc(Cl)[nH]1,COC(=O)c1[c]cc(Cl)[nH]1 + [H],120.3
methoxy,COc1ccc(Cl)[nH]1,COc1[c]cc(Cl)[nH]1 + [H],120.3
hydroxy,Oc1ccc(Cl)[nH]1,Oc1[c]cc(Cl)[nH]1 + [H],120.4
carboxy,O=C(O)c1ccc(Cl)[nH]1,O=C(O)c1[c]cc(Cl)[nH]1 + [H],120.4
trifluoromethyl,FC(F)(F)c1ccc(Cl)[nH]1,FC(F)(F)c1[c]cc(Cl)[nH]1 + [H],120.5
bromo,Clc1ccc(Br)[nH]1,Clc1c[c]c(Br)[nH]1 + [H],120.7
cyano,N#Cc1ccc(Cl)[nH]1,N#Cc1[c]cc(Cl)[nH]1 + [H],120.7
methylsulfonyl,CS(=O)(=O)c1ccc(Cl)[nH]1,CS(=O)(=O)c1[c]cc(Cl)[nH]1 + [H],120.7
chloro,Clc1ccc(Cl)[nH]1,Clc1[c]cc(Cl)[nH]1 + [H],120.8
acetoxy,CC(=O)Oc1ccc(Cl)[nH]1,CC(=O)Oc1[c]cc(Cl)[nH]1 + [H],120.9
fluoro,Fc1ccc(Cl)[nH]1,Fc1[c]cc(Cl)[nH]1 + [H],121.4
nitro,O=[N+]([O-])c1ccc(Cl)[nH]1,O=[N+]([O-])c1[c]cc(Cl)[nH]1 + [H],121.8

Deprotonation enthalpy:

substituent,molecule,product,deprotonation enthalpy (kcal/mol)
nitro,CN(C[N+](=O)[O-])C(=O)CN,CN([CH-][N+](=O)[O-])C(=O)CN,342.4
formyl,CN(CC=O)C(=O)CN,CN([CH-]C=O)C(=O)CN,344.9
acetyl,CC(=O)CN(C)C(=O)CN,CC(=O)[CH-]N(C)C(=O)CN,349.8
carboxy,CN(CC(=O)O)C(=O)CN,CN([CH-]C(=O)O)C(=O)CN,351.6
methylsulfonyl,CN(CS(C)(=O)=O)C(=O)CN,CN([CH-]S(C)(=O)=O)C(=O)CN,354.4
methoxycarbonyl,COC(=O)CN(C)C(=O)CN,COC(=O)[CH-]N(C)C(=O)CN,354.7
cyano,CN(CC#N)C(=O)CN,CN([CH-]C#N)C(=O)CN,354.9
carbamoyl,CN(CC(N)=O)C(=O)CN,CN([CH-]C(N)=O)C(=O)CN,359.9

Proton affinity:

substituent,molecule,product,proton affinity (kcal/mol)
bromo,O=C(CBr)Nc1cccc(Cc2ccccc2)c1,[OH+]=C(CBr)Nc1cccc(Cc2ccccc2)c1,211.2
chloro,O=C(CCl)Nc1cccc(Cc2ccccc2)c1,[OH+]=C(CCl)Nc1cccc(Cc2ccccc2)c1,211.9
fluoro,O=C(CF)Nc1cccc(Cc2ccccc2)c1,[OH+]=C(CF)Nc1cccc(Cc2ccccc2)c1,212.3
mercapto,O=C(CS)Nc1cccc(Cc2ccccc2)c1,[OH+]=C(CS)Nc1cccc(Cc2ccccc2)c1,214.5
hydroxy,O=C(CO)Nc1cccc(Cc2ccccc2)c1,OCC(=[OH+])Nc1cccc(Cc2ccccc2)c1,218.5
H,CC(=O)Nc1cccc(Cc2ccccc2)c1,CC(=[OH+])Nc1cccc(Cc2ccccc2)c1,218.9
methyl,CCC(=O)Nc1cccc(Cc2ccccc2)c1,CCC(=[OH+])Nc1cccc(Cc2ccccc2)c1,219.7
amino,NCC(=O)Nc1cccc(Cc2ccccc2)c1,NCC(=[OH+])Nc1cccc(Cc2ccccc2)c1,223.9